## Calculated proton affinities (isolated molecules, 298.15 K, from a machine-learned potential, ±0.5 kcal/mol)

### COP(=O)(CS(C)=O)OC

| ion formed | atom | proton affinity (kcal/mol) |
| --- | --- | --- |
| COP(=O)(CS(C)=[OH+])OC | O | 222.9 |
| COP(=[OH+])(CS(C)=O)OC | O | 219.6 |

### c1ccc(CC2=NNCC2)cc1

| ion formed | atom | proton affinity (kcal/mol) |
| --- | --- | --- |
| c1ccc(CC2=[NH+]NCC2)cc1 | N | 224.0 |
| c1ccc(CC2=N[NH2+]CC2)cc1 | N | 221.0 |

### Cc1nccn1C=O

| ion formed | atom | proton affinity (kcal/mol) |
| --- | --- | --- |
| Cc1[nH+]ccn1C=O | N | 222.6 |
| Cc1nccn1C=[OH+] | O | 188.5 |

### CC1CC(C(C)(C)C)CO1

| ion formed | atom | proton affinity (kcal/mol) |
| --- | --- | --- |
| CC1CC(C(C)(C)C)C[OH+]1 | O | 203.7 |

### CC(C)(C)c1coc([N+](=O)[O-])n1

| ion formed | atom | proton affinity (kcal/mol) |
| --- | --- | --- |
| CC(C)(C)c1coc([N+](=O)[O-])[nH+]1 | N | 202.0 |

### CCOC1CC1Cl

| ion formed | atom | proton affinity (kcal/mol) |
| --- | --- | --- |
| CC[OH+]C1CC1Cl | O | 192.8 |

### CCCC(O)CC(=O)O

| ion formed | atom | proton affinity (kcal/mol) |
| --- | --- | --- |
| CCCC(O)CC(O)=[OH+] | O | 205.0 |